# Computed deprotonation enthalpies (gas phase, 298.15 K, ±0.4 kcal/mol)

## N=C(Br)CO

ion formed	atom	deprotonation enthalpy (kcal/mol)
N=C(Br)C[O-]	O	355.7

## CCCS(=O)(=O)NCC

ion formed	atom	deprotonation enthalpy (kcal/mol)
CCCS(=O)(=O)[N-]CC	N	347.3
CC[CH-]S(=O)(=O)NCC	C	368.9